Reaction thermochemistry, computed (isolated molecules, 298.15 K, machine-learned potential, ±0.7 kcal/mol):

reaction: ΔH (kcal/mol)
COC1CCCCC1C(=O)O + ClCl ⇌ COC1C(Cl)CCCC1C(=O)O + Cl: -30.7
COC1CCCCC1C(=O)O + CN ⇌ CNC(=O)C1CCCCC1OC + O: -7.1
COC1CCCCC1C(=O)O + ClCl ⇌ COC1CCC(Cl)CC1C(=O)O + Cl: -32.1
COC1CCCCC1C(=O)O + CO ⇌ COC(=O)C1CCCCC1OC + O: -5.1
COC1CCCCC1C(=O)O ⇌ COC1CCCCC1 + O=C=O: -5.0
COC1CCCCC1C(=O)O + C ⇌ COC1CCCCC1C + O=CO: 9.4